# Calculated bond lengths and angles (gas phase, atoms numbered as in the SMILES, hydrogens last)

## CC(=O)N(C(=O)Nc1ncns1)c1cnccn1

| bond | length (Å) |
| --- | --- |
| C1-C2 | 1.502 |
| C2=O3 | 1.215 |
| C2-N4 | 1.399 |
| N4-C5 | 1.418 |
| C5=O6 | 1.214 |
| C5-N7 | 1.354 |
| N7-C8 | 1.377 |
| C8:N9 | 1.308 |
| N9:C10 | 1.364 |
| C10:N11 | 1.309 |
| N11:S12 | 1.654 |
| N4-C13 | 1.432 |
| C13:C14 | 1.393 |
| C14:N15 | 1.328 |
| N15:C16 | 1.336 |
| C16:C17 | 1.388 |
| C17:N18 | 1.336 |
| S12:C8 | 1.718 |
| N18:C13 | 1.321 |

| angle | value (degrees) |
| --- | --- |
| C1-C2-O3 | 121.6 |
| C1-C2-N4 | 116.3 |
| O3-C2-N4 | 122.1 |
| C2-N4-C5 | 125.7 |
| C2-N4-C13 | 120.2 |
| C5-N4-C13 | 113.9 |
| N4-C5-O6 | 120.2 |
| N4-C5-N7 | 116.5 |
| O6-C5-N7 | 123.3 |
| C5-N7-C8 | 121.1 |
| N7-C8-N9 | 121.1 |
| N7-C8-S12 | 125.9 |
| N9-C8-S12 | 113.0 |
| C8-N9-C10 | 107.4 |

## CC(=O)N(C(=O)O)c1cccc(N)c1C=O

| bond | length (Å) |
| --- | --- |
| C1-C2 | 1.501 |
| C2=O3 | 1.226 |
| C2-N4 | 1.382 |
| N4-C5 | 1.436 |
| C5=O6 | 1.197 |
| C5-O7 | 1.316 |
| N4-C8 | 1.440 |
| C8:C9 | 1.375 |
| C9:C10 | 1.400 |
| C10:C11 | 1.375 |
| C11:C12 | 1.410 |
| C12-N13 | 1.355 |
| C12:C14 | 1.415 |
| C14-C15 | 1.461 |
| C15=O16 | 1.222 |
| C14:C8 | 1.408 |

| angle | value (degrees) |
| --- | --- |
| C1-C2-O3 | 121.1 |
| C1-C2-N4 | 117.1 |
| O3-C2-N4 | 121.8 |
| C2-N4-C5 | 124.2 |
| C2-N4-C8 | 120.5 |
| C5-N4-C8 | 115.3 |
| N4-C5-O6 | 119.8 |
| N4-C5-O7 | 115.4 |
| O6-C5-O7 | 124.8 |
| N4-C8-C9 | 118.2 |
| N4-C8-C14 | 119.6 |
| C9-C8-C14 | 122.2 |
| C8-C9-C10 | 118.7 |
| C9-C10-C11 | 120.9 |

## CC(=O)N(C(=O)S(=O)(=O)c1ncon1)c1nc[nH]n1

| bond | length (Å) |
| --- | --- |
| C1-C2 | 1.495 |
| C2=O3 | 1.199 |
| C2-N4 | 1.444 |
| N4-C5 | 1.368 |
| C5=O6 | 1.201 |
| C5-S7 | 1.866 |
| S7=O8 | 1.426 |
| S7=O9 | 1.421 |
| S7-C10 | 1.778 |
| C10:N11 | 1.371 |
| N11:C12 | 1.291 |
| C12:O13 | 1.335 |
| O13:N14 | 1.395 |
| N4-C15 | 1.412 |
| C15:N16 | 1.351 |
| N16:C17 | 1.315 |
| C17:N18 | 1.345 |
| N18:N19 | 1.346 |
| N14:C10 | 1.300 |
| N19:C15 | 1.316 |

| angle | value (degrees) |
| --- | --- |
| C1-C2-O3 | 124.6 |
| C1-C2-N4 | 117.9 |
| O3-C2-N4 | 117.5 |
| C2-N4-C5 | 124.2 |
| C2-N4-C15 | 115.8 |
| C5-N4-C15 | 119.7 |
| N4-C5-O6 | 127.7 |
| N4-C5-S7 | 117.5 |
| O6-C5-S7 | 114.8 |
| C5-S7-O8 | 111.9 |
| C5-S7-O9 | 108.5 |
| C5-S7-C10 | 95.8 |
| O8-S7-O9 | 122.5 |
| O8-S7-C10 | 106.8 |